## Electron affinities of radicals (calculated, gas phase, 298.15 K, from a machine-learned potential, ±0.5 kcal/mol)

{"radical": "CSC(B([O])O)C(C)(CBr)C1(C)COc2nsnc21", "anion": "CSC(B([O-])O)C(C)(CBr)C1(C)COc2nsnc21", "electron_affinity_kcal_per_mol": 83.1}
{"radical": "CO[CH]C(=O)C=CCC(=O)O", "anion": "CO[CH-]C(=O)C=CCC(=O)O", "electron_affinity_kcal_per_mol": 61.7}
{"radical": "COCC(=O)C=C[CH]C(=O)O", "anion": "COCC(=O)C=C[CH-]C(=O)O", "electron_affinity_kcal_per_mol": 62.5}
{"radical": "COCC(=O)C=CCC([O])=O", "anion": "COCC(=O)C=CCC(=O)[O-]", "electron_affinity_kcal_per_mol": 90.1}